# Isomers (computed, isolated molecules, 298.15 K)

## C13H15NO (±0.2 kcal/mol)

isomer	relative enthalpy (kcal/mol)
COc1ccc([C@H]2CC[C@@H](C#N)C2)cc1	0.0
COc1ccc([C@H]2CC[C@H](C#N)C2)cc1	0.3

## C13H15BrN4O6 (±0.3 kcal/mol)

isomer	relative enthalpy (kcal/mol)
CO[C@]1(/C=N/O)CC[C@@H](Br)C[C@]1(OC=O)C(=O)Oc1nccnn1	0.0
CO[C@]1(/C=N/O)CC[C@@H](Br)C[C@@]1(OC=O)C(=O)Oc1nccnn1	1.5
CO[C@]1(/C=N/O)CC[C@H](Br)C[C@]1(OC=O)C(=O)Oc1nccnn1	1.5
CO[C@]1(/C=N/O)CC[C@H](Br)C[C@@]1(OC=O)C(=O)Oc1nccnn1	2.2

## C9H11NO (±0.5 kcal/mol)

isomer	relative enthalpy (kcal/mol)
Cc1ccc([C@H](C)N=O)cc1	0.0
C[C@H](Cc1ccccc1)N=O	1.3
Cc1ccc(CCN=O)cc1	1.8
CC#CCN(C=O)CC#CC	28.4
C#CCCN(C=O)CC#CC	29.9
C#CCCN(C=O)CCC#C	31.8

## C12H21NS (±0.2 kcal/mol)

isomer	relative enthalpy (kcal/mol)
C1CC[C@H]2SC[C@@H]3NCCC[C@H]3[C@@H]2C1	0.0
C1CC[C@H]2SC[C@@H]3NCCC[C@@H]3[C@H]2C1	4.2
C1CC[C@@H]2SC[C@H]3NCCC[C@@H]3[C@@H]2C1	7.6
C1CC[C@H]2SC[C@@H]3NCCC[C@@H]3[C@@H]2C1	7.7

## C3H5BrClNO (±0.3 kcal/mol)

isomer	relative enthalpy (kcal/mol)
O=CN(CCl)CBr	0.0
N=C(CCl)OCBr	10.4
O/N=C(\Br)CCCl	36.2

## C14H24BrClFN3O2 (±0.3 kcal/mol)

isomer	relative enthalpy (kcal/mol)
C[C@]1(NC(=O)N[C@@H]2C[C@H](CCO)C[C@]2(F)Cl)C[C@@H](CN)[C@@H]1Br	0.0
C[C@]1(NC(=O)N[C@@H]2C[C@H](CCO)C[C@@]2(F)Cl)C[C@H](CN)[C@H]1Br	0.0
C[C@]1(NC(=O)N[C@H]2C[C@@H](CCO)C[C@@]2(F)Cl)C[C@H](CN)[C@H]1Br	0.2
C[C@]1(NC(=O)N[C@H]2C[C@H](CCO)C[C@@]2(F)Cl)C[C@@H](CN)[C@H]1Br	1.0

## C13H23N3OS2Si (±0.3 kcal/mol)

isomer	relative enthalpy (kcal/mol)
C[Si](C)(C)[C@]1(Nc2conn2)CS[C@@]2(S)CCC[C@@H]2C1	0.0
C[Si](C)(C)[C@]1(Nc2conn2)CS[C@]2(S)CCC[C@@H]2C1	0.4
C[Si](C)(C)[C@]1(Nc2conn2)CS[C@@]2(S)CCC[C@H]2C1	2.9
C[Si](C)(C)[C@]1(Nc2conn2)CS[C@]2(S)CCC[C@H]2C1	3.9

## C6H11ClO (±0.4 kcal/mol)

isomer	relative enthalpy (kcal/mol)
CC(C)(C)CC(=O)Cl	0.0
CC(=O)CC[C@H](C)Cl	3.8
CC(=O)C(C)(C)CCl	6.4
CC(=O)CCCCCl	8.2
CC(C)CC(=O)CCl	10.3
CC/C=C(\O)CCCl	19.4
CCC[C@H](Cl)[C@H]1CO1	35.5
C=CCCOCCCl	36.7